Calculated positions (Å), a relaxed molecule. Atoms in the order of the SMILES, hydrogens last

**C#C[C@H](O)/C=C/C(=O)C=C**

Bonds of each atom but hydrogen, with their lengths:
C1: C2 1.21, H11 1.06
C2: C1 1.21, C3 1.47
C3: C2 1.47, O4 1.42, C5 1.50, H12 1.09
O4: C3 1.42, H13 0.96
C5: C3 1.50, C6 1.33, H14 1.08
C6: C5 1.33, C7 1.49, H15 1.08
C7: C6 1.49, O8 1.22, C9 1.48
O8: C7 1.22
C9: C7 1.48, C10 1.33, H16 1.08
C10: C9 1.33, H17 1.08, H18 1.09

Double bonds: C5=C6, C7=O8, C9=C10
Triple bond: C1#C2

| atom | x (Å) | y (Å) | z (Å) |
| --- | --- | --- | --- |
| C1 | 1.59 | 2.70 | 0.29 |
| C2 | 1.44 | 1.73 | 0.99 |
| C3 | 1.29 | 0.53 | 1.83 |
| O4 | 2.55 | -0.04 | 2.14 |
| C5 | 0.38 | -0.50 | 1.23 |
| C6 | -0.26 | -0.39 | 0.07 |
| C7 | -1.12 | -1.50 | -0.43 |
| O8 | -1.19 | -2.56 | 0.17 |
| C9 | -1.89 | -1.32 | -1.68 |
| C10 | -1.98 | -0.19 | -2.37 |
| H11 | 1.72 | 3.56 | -0.32 |
| H12 | 0.88 | 0.84 | 2.79 |
| H13 | 2.96 | -0.31 | 1.32 |
| H14 | 0.28 | -1.41 | 1.81 |
| H15 | -0.16 | 0.51 | -0.52 |
| H16 | -2.41 | -2.21 | -1.99 |
| H17 | -1.48 | 0.72 | -2.08 |
| H18 | -2.59 | -0.14 | -3.27 |